Calculated conformers (isolated molecules, atoms numbered as in the SMILES, hydrogens last, from a machine-learned potential, ±0.1 kcal/mol):

**CC(=O)OC/C=C\c1cccc(C#N)c1**

conformer: shape | energy above the lowest (kcal/mol)
1: C1-C2-O4-C5 179°; C2-O4-C5-C6 -75°; O4-C5-C6-C7 -91°; C6-C7-C8-C9 -144° | 0.00
2: C1-C2-O4-C5 -180°; C2-O4-C5-C6 -74°; O4-C5-C6-C7 -90°; C6-C7-C8-C9 -146° | 0.01
3: C1-C2-O4-C5 -178°; C2-O4-C5-C6 75°; O4-C5-C6-C7 92°; C6-C7-C8-C9 -37° | 0.20
4: C1-C2-O4-C5 176°; C2-O4-C5-C6 -85°; O4-C5-C6-C7 139°; C6-C7-C8-C9 -51° | 0.45
5: C1-C2-O4-C5 -178°; C2-O4-C5-C6 -175°; O4-C5-C6-C7 -96°; C6-C7-C8-C9 -142° | 0.63

**C=C/C=N\OC(=O)CCN**

1: C1-C2-C3-N4 -180°; C3-N4-O5-C6 177°; N4-O5-C6-O7 -1°; O5-C6-C8-C9 176°; C6-C8-C9-N10 -66° | 0.00
2: C1-C2-C3-N4 180°; C3-N4-O5-C6 -177°; N4-O5-C6-O7 180°; O5-C6-C8-C9 -178°; C6-C8-C9-N10 66° | 0.13
3: C1-C2-C3-N4 178°; C3-N4-O5-C6 176°; N4-O5-C6-O7 -2°; O5-C6-C8-C9 -177°; C6-C8-C9-N10 64° | 0.69

**CCc1cccc([C@](S)(NN)OC(F)(F)F)n1**

1: C1-C2-C3-C4 110°; C6-C7-C8-S9 -87°; C7-C8-S9-H26 -50°; C7-C8-N10-N11 162°; C8-N10-N11-H28 84°; hydrogen bond N10-H···N17 2.16 Å | 0.00
2: C1-C2-C3-C4 -107°; C6-C7-C8-S9 -80°; C7-C8-S9-H26 160°; C7-C8-N10-N11 160°; C8-N10-N11-H28 78°; hydrogen bond N10-H···N17 2.11 Å | 1.17
3: C1-C2-C3-C4 -108°; C6-C7-C8-S9 -130°; C7-C8-S9-H26 -41°; C7-C8-N10-N11 172°; C8-N10-N11-H28 -37° | 2.75
4: C1-C2-C3-C4 -104°; C6-C7-C8-S9 -82°; C7-C8-S9-H26 -169°; C7-C8-N10-N11 156°; C8-N10-N11-H28 -104°; hydrogen bond N10-H···N17 2.05 Å | 3.55
5: C1-C2-C3-C4 176°; C6-C7-C8-S9 159°; C7-C8-S9-H26 21°; C7-C8-N10-N11 176°; C8-N10-N11-H28 74° | 5.52

**CN(C)[C@H](Br)c1ccccc1**

1: C1-N2-C4-Br5 69°; N2-C4-C6-C7 -89° | 0.00
2: C1-N2-C4-Br5 176°; N2-C4-C6-C7 -132° | 5.58
3: C1-N2-C4-Br5 -159°; N2-C4-C6-C7 -96° | 6.35

**COc1nnc2c(S(C)(=O)=O)c(CF)oc2c1/C(O)=C\C=O**

1: C1-O2-C3-N4 2°; C6-C7-S8-C9 57°; C7-C12-C13-F14 115°; C16-C17-C18-O19 132°; C17-C18-O19-H31 27° | 0.00
2: C1-O2-C3-N4 -3°; C6-C7-S8-C9 -56°; C7-C12-C13-F14 -119°; C16-C17-C18-O19 -132°; C17-C18-O19-H31 -25° | 0.15
3: C1-O2-C3-N4 -1°; C6-C7-S8-C9 -55°; C7-C12-C13-F14 -120°; C16-C17-C18-O19 -56°; C17-C18-O19-H31 176° | 0.77
4: C1-O2-C3-N4 3°; C6-C7-S8-C9 53°; C7-C12-C13-F14 -112°; C16-C17-C18-O19 131°; C17-C18-O19-H31 29° | 0.86
5: C1-O2-C3-N4 0°; C6-C7-S8-C9 -53°; C7-C12-C13-F14 116°; C16-C17-C18-O19 -54°; C17-C18-O19-H31 176° | 1.18

**C#C/C(=C\C=C)C(=O)P(C)C**

1: C3-C4-C5-C6 -180°; C2-C3-C7-O8 167°; C3-C7-P9-C10 -167° | 0.00
2: C3-C4-C5-C6 179°; C2-C3-C7-O8 -16°; C3-C7-P9-C10 -71° | 0.94
3: C3-C4-C5-C6 -12°; C2-C3-C7-O8 163°; C3-C7-P9-C10 -166° | 3.75
4: C3-C4-C5-C6 -180°; C2-C3-C7-O8 -180°; C3-C7-P9-C10 132° | 3.81